# Tautomers (calculated, gas phase, 298.15 K, ±0.6 kcal/mol)

tautomer A: tautomer B, ΔH (A to B) (kcal/mol), ΔG (A to B) (kcal/mol)
O=C(NC=[N+]([O-])O)c1ccccc1: O=C(NC[N+](=O)[O-])c1ccccc1, -9.7, -9.3
O=[N+]([O-])CN=C(O)c1ccccc1: O=C(NC[N+](=O)[O-])c1ccccc1, -12.6, -13.3
[O-][N+](O)=CN=C(O)c1ccccc1: O=C(NC[N+](=O)[O-])c1ccccc1, -16.0, -16.6
C=C(O)Nc1cnc(C(F)(F)F)[nH]1: CC(=O)Nc1c[nH]c(C(F)(F)F)n1, -29.0, -29.3
CC(O)=Nc1c[nH]c(C(F)(F)F)n1: CC(=O)Nc1c[nH]c(C(F)(F)F)n1, -7.0, -7.9
CC(O)=Nc1cnc(C(F)(F)F)[nH]1: CC(=O)Nc1c[nH]c(C(F)(F)F)n1, -13.1, -13.9
C=C(O)Nc1c[nH]c(C(F)(F)F)n1: CC(=O)Nc1c[nH]c(C(F)(F)F)n1, -26.4, -26.8
C=C(O)N1CCC(C)C=C1O: CC(=O)N1CCC(C)CC1=O, -41.7, -41.9
C=C(O)N1CCC(C)CC1=O: CC(=O)N1CCC(C)CC1=O, -16.6, -17.2
CC(=O)N1CCC(C)C=C1O: CC(=O)N1CCC(C)CC1=O, -15.4, -15.9
O=NC(OC12CCOC1CNC2)c1ccccc1: ON=C(OC12CCOC1CNC2)c1ccccc1, -22.2, -21.8